## Acidities (calculated, isolated molecules, 298.15 K, ±2 kJ/mol)

### CC(=O)NC(O)C=CC=O

| ion formed | atom | deprotonation enthalpy (kJ/mol) |
| --- | --- | --- |
| CC(=O)[N-]C(O)C=CC=O | N | 1428.1 |
| CC(=O)NC([O-])C=CC=O | O | 1463.4 |
| [CH2-]C(=O)NC(O)C=CC=O | C | 1501.3 |

### CC(=O)NC(O)C=CCc1ccccc1

| ion formed | atom | deprotonation enthalpy (kJ/mol) |
| --- | --- | --- |
| CC(=O)[N-]C(O)C=CCc1ccccc1 | N | 1464.5 |
| CC(=O)NC([O-])C=CCc1ccccc1 | O | 1494.9 |
| [CH2-]C(=O)NC(O)C=CCc1ccccc1 | C | 1531.2 |

### CC(=O)NC=CC(O)CC(=O)O

| ion formed | atom | deprotonation enthalpy (kJ/mol) |
| --- | --- | --- |
| CC(=O)NC=CC(O)CC(=O)[O-] | O | 1364.7 |
| CC(=O)[N-]C=CC(O)CC(=O)O | N | 1457.3 |
| CC(=O)NC=CC(O)[CH-]C(=O)O | C | 1470.7 |
| [CH2-]C(=O)NC=CC(O)CC(=O)O | C | 1522.4 |

### CC(=O)OC=CC(O)c1ccccc1

| ion formed | atom | deprotonation enthalpy (kJ/mol) |
| --- | --- | --- |
| [CH2-]C(=O)OC=CC(O)c1ccccc1 | C | 1483.0 |
| CC(=O)OC=CC([O-])c1ccccc1 | O | 1512.9 |